## Vibrations (computed, gas phase, harmonic)

### CCO[C@@H](O)c1[nH]nnc1Oc1nncnc1P(C)C, C10H15N6O3P

Frequencies (harmonic, cm-1): 23, 37, 44, 59, 70, 86, 91, 118, 127, 142, 172, 184, 189, 202, 218, 241, 259, 262, 290, 311, 341, 383, 396, 420, 445, 475, 488, 592, 596, 612, 642, 683, 686, 707, 720, 736, 754, 793, 799, 823, 825, 838, 885, 905, 911, 924, 956, 975, 1008, 1052, 1074, 1084, 1101, 1139, 1153, 1161, 1191, 1218, 1226, 1251, 1258, 1304, 1306, 1318, 1334, 1335, 1350, 1391, 1399, 1413, 1432, 1445, 1461, 1463, 1473, 1475, 1480, 1493, 1509, 1528, 1536, 1550, 1577, 1649, 3008, 3015, 3039, 3041, 3044, 3081, 3124, 3124, 3128, 3132, 3147, 3155, 3214, 3654, 3655
Zero-point energy: 706.6 kJ/mol
Entropy at 298.15 K (vibrations below 60 cm^-1 counted as 60): 613.6 J/(mol K)
Rotational constants (GHz): 0.440, 0.251, 0.224

### CCO[C@@H](O)c1ccc([N+](=O)[O-])nc1[C@@H](CC[C@@]1(N)CO1)C(=O)O, C14H19N3O7

Frequencies (harmonic, cm-1): 30, 38, 41, 51, 55, 57, 79, 86, 101, 114, 118, 162, 189, 203, 217, 227, 229, 232, 253, 272, 280, 314, 368, 384, 392, 408, 425, 448, 449, 480, 512, 534, 548, 553, 587, 595, 634, 671, 695, 703, 724, 730, 771, 808, 819, 824, 844, 846, 865, 876, 909, 923, 927, 950, 960, 982, 998, 1029, 1046, 1060, 1096, 1100, 1120, 1121, 1141, 1145, 1158, 1159, 1181, 1189, 1192, 1216, 1218, 1248, 1270, 1289, 1311, 1340, 1346, 1353, 1363, 1376, 1384, 1390, 1410, 1411, 1434, 1441, 1461, 1465, 1476, 1481, 1488, 1490, 1493, 1494, 1508, 1534, 1554, 1600, 1616, 1654, 1664, 1762, 2879, 2985, 3006, 3021, 3033, 3050, 3063, 3078, 3104, 3113, 3128, 3132, 3139, 3188, 3196, 3248, 3457, 3511, 3568
Zero-point energy: 901.2 kJ/mol
Entropy at 298.15 K (vibrations below 60 cm^-1 counted as 60): 665.9 J/(mol K)
Rotational constants (GHz): 0.278, 0.198, 0.157

### CCO[C@@H](O)c1ccc([N+](=O)[O-])nc1[C@H](CC[C@]1(N)CO1)C(=O)O, C14H19N3O7

Frequencies (harmonic, cm-1): 13, 33, 38, 52, 61, 65, 69, 79, 88, 99, 117, 119, 141, 179, 207, 218, 236, 258, 271, 292, 303, 317, 348, 358, 365, 376, 399, 425, 438, 467, 469, 501, 529, 572, 584, 635, 647, 652, 671, 696, 703, 740, 762, 782, 792, 805, 823, 826, 852, 858, 879, 884, 895, 917, 951, 971, 988, 1001, 1007, 1059, 1069, 1083, 1098, 1109, 1121, 1134, 1141, 1158, 1190, 1191, 1194, 1208, 1229, 1232, 1246, 1286, 1294, 1302, 1306, 1314, 1328, 1364, 1377, 1384, 1390, 1415, 1433, 1438, 1445, 1454, 1466, 1469, 1490, 1494, 1495, 1508, 1509, 1536, 1556, 1603, 1619, 1662, 1670, 1809, 3006, 3009, 3028, 3050, 3078, 3084, 3100, 3110, 3132, 3134, 3136, 3144, 3192, 3201, 3250, 3398, 3527, 3581, 3622
Zero-point energy: 900.1 kJ/mol
Entropy at 298.15 K (vibrations below 60 cm^-1 counted as 60): 677.8 J/(mol K)
Rotational constants (GHz): 0.273, 0.182, 0.172

### CCO[C@@](OC(=O)CCl)(c1cnc(C)c(C(=O)O)n1)c1ncno1, C13H13ClN4O6

Frequencies (harmonic, cm-1): 18, 32, 47, 48, 57, 64, 70, 83, 84, 104, 120, 131, 148, 171, 173, 193, 217, 248, 267, 275, 282, 319, 333, 358, 375, 380, 395, 415, 454, 504, 552, 559, 619, 626, 647, 661, 676, 722, 741, 761, 767, 786, 816, 820, 829, 875, 908, 923, 923, 941, 951, 970, 973, 989, 1012, 1056, 1061, 1066, 1072, 1120, 1153, 1156, 1178, 1186, 1192, 1204, 1242, 1259, 1282, 1288, 1305, 1318, 1325, 1344, 1354, 1409, 1420, 1425, 1440, 1471, 1474, 1485, 1494, 1499, 1509, 1514, 1527, 1592, 1613, 1622, 1810, 1825, 3042, 3055, 3063, 3100, 3105, 3135, 3137, 3145, 3164, 3188, 3223, 3276, 3650
Zero-point energy: 705.7 kJ/mol
Entropy at 298.15 K (vibrations below 60 cm^-1 counted as 60): 671.6 J/(mol K)
Rotational constants (GHz): 0.288, 0.187, 0.148

### CCO[C@@H](O[C@@H](F)SC)c1cnnnc1Cl, C8H11ClFN3O2S

Frequencies (harmonic, cm-1): 32, 36, 38, 51, 68, 81, 96, 120, 153, 159, 177, 196, 237, 258, 281, 293, 350, 388, 416, 427, 436, 508, 554, 573, 665, 705, 741, 768, 803, 825, 862, 899, 933, 970, 978, 984, 992, 1001, 1029, 1072, 1094, 1098, 1145, 1154, 1183, 1193, 1221, 1312, 1315, 1334, 1364, 1365, 1376, 1386, 1400, 1413, 1448, 1477, 1494, 1495, 1510, 1534, 1556, 1600, 3024, 3053, 3054, 3058, 3070, 3083, 3135, 3139, 3146, 3164, 3222
Zero-point energy: 519.0 kJ/mol
Entropy at 298.15 K (vibrations below 60 cm^-1 counted as 60): 562.3 J/(mol K)
Rotational constants (GHz): 0.511, 0.314, 0.263

### CCO[C@@H](O[C@@]1(C#N)C[C@@H]1N(C)C)B(O)O, C9H17BN2O4

Frequencies (harmonic, cm-1): 19, 38, 56, 70, 87, 92, 105, 111, 130, 142, 190, 239, 244, 249, 264, 291, 298, 305, 339, 364, 385, 408, 454, 483, 516, 555, 573, 593, 637, 675, 678, 730, 801, 825, 850, 910, 924, 956, 975, 1010, 1031, 1038, 1061, 1069, 1074, 1082, 1114, 1125, 1134, 1149, 1170, 1187, 1200, 1256, 1266, 1288, 1311, 1312, 1326, 1376, 1408, 1410, 1430, 1443, 1454, 1466, 1473, 1488, 1491, 1495, 1503, 1506, 1509, 1520, 1528, 2282, 2957, 2963, 2979, 3028, 3050, 3082, 3084, 3088, 3096, 3128, 3130, 3133, 3134, 3157, 3260, 3801, 3848
Zero-point energy: 714.6 kJ/mol
Entropy at 298.15 K (vibrations below 60 cm^-1 counted as 60): 573.6 J/(mol K)
Rotational constants (GHz): 0.723, 0.367, 0.283